Isomers, calculated (isolated molecules, 298.15 K)

C5H7FN4 (±0.02 eV):

isomer: enthalpy above the lowest of these (eV)
CCc1nc(F)nnc1N: 0.000
C=C(CN)c1n[nH]c(F)n1: 0.271
CN(C)c1ncnnc1F: 0.798

C8H12N2O3S (±0.03 eV):

CCc1c(C)cnc(S(N)(=O)=O)c1O: 0.000
CS(=O)(=O)c1cc(CN)nc(CO)c1: 0.761
O=S(=O)(c1ncon1)C1CCCCC1: 1.871

C5H9NOS (±0.016 eV):

O=CN1CC[C@H](S)C1: 0.000
CC(=O)N/C=C\CS: 0.070
CSCC(=O)/C=C\N: 0.260
N#CCSCCCO: 0.602
C1C[C@H]2NSC[C@H]2O1: 0.802
COCCSCC#N: 1.031
CC#C[C@](N)(O)CS: 1.561
C=CN1C[C@H]1[S@@](C)=O: 2.767

C15H29N2O2P (±0.013 eV):

CO[C@H]1CCCCC[C@H]1NC(=O)[C@H]1CC[C@@H](P(C)C)N1: 0.000
CO[C@H]1CCCCC[C@H]1NC(=O)[C@@H]1CC[C@@H](P(C)C)N1: 0.022
CO[C@H]1CCCCC[C@H]1NC(=O)[C@@H]1CC[C@H](P(C)C)N1: 0.081
CO[C@H]1CCCCC[C@H]1NC(=O)[C@H]1CC[C@H](P(C)C)N1: 0.155

C12H16N2O3 (±0.012 eV):

N#C[C@H](O[C@H]1CCCCOCC1)c1cnoc1: 0.000
N#C[C@H](O[C@@H]1CCCCOCC1)c1cnoc1: 0.021

C14H12N2O2 (±0.012 eV):

O=C(/C=C/c1ccncc1)OCc1ccncc1: 0.000
O=C(/C=C\c1ccncc1)OCc1ccncc1: 0.136